Geometry (computed, gas phase, Å, at the energy minimum):

COC(=O)C(=O)CC(=O)S(C)(=O)=O, C6H8O6S:

21
C6H8O6S
O 0.624 1.061 -0.371
O -0.227 -3.407 0.115
C 1.192 -1.263 0.701
O -1.045 0.858 2.659
H -0.377 -2.336 -2.535
C -0.278 0.556 1.789
O -1.343 -1.195 -0.070
O -1.094 2.293 0.398
C -1.075 3.033 -0.833
C 0.747 -0.556 1.954
S -0.183 -2.025 -0.260
H -1.301 2.369 -1.663
C -0.200 1.332 0.471
H 0.308 -1.285 2.636
C 0.391 -1.879 -1.916
H 0.506 -0.822 -2.141
H -1.840 3.791 -0.725
O 2.319 -1.457 0.353
H 1.642 -0.139 2.418
H 1.332 -2.412 -2.002
H -0.097 3.483 -0.982

Rotational constants (GHz): 1.145, 0.545, 0.493

COC(=O)C(=O)CC(=O)[N+](=O)[O-], C5H5NO6:

17
C5H5NO6
N -1.749 -0.934 -1.152
O -2.709 -1.209 0.977
O -1.146 -0.116 -1.840
H 3.052 -0.836 1.009
O 0.049 2.464 -0.092
C -2.090 -0.472 0.298
C -1.668 0.940 0.573
O -2.107 -2.037 -1.483
C 2.971 -0.464 -0.008
O 0.442 -0.896 0.640
H -1.790 1.090 1.645
O 1.984 0.582 -0.069
C -0.255 1.338 0.182
H 3.896 -0.002 -0.328
H -2.341 1.619 0.050
H 2.688 -1.275 -0.672
C 0.773 0.207 0.272

Rotational constants (GHz): 1.459, 0.725, 0.633

COC(=O)C(=O)CC(=O)c1ccc(Cl)cc1, C11H9ClO4:

25
C11H9ClO4
Cl -1.432 1.024 5.690
C 0.290 -0.100 -2.819
C -1.781 -0.159 3.295
O -0.385 0.865 -2.559
H -2.755 -0.443 3.664
C 1.422 1.058 -4.473
O 1.485 -0.178 -0.189
C -0.538 -1.289 -0.722
H 1.736 1.841 -3.788
C -1.366 -0.514 2.018
O 1.220 -0.168 -3.755
C 0.107 -1.427 -2.079
H 0.501 1.357 -4.967
H -0.712 -2.284 -0.313
H 1.714 0.882 2.008
C 0.377 -0.497 0.193
C -0.106 -0.139 1.553
O 0.412 -2.479 -2.577
H -1.492 -0.771 -0.823
C 0.339 0.959 3.658
H 0.986 1.530 4.307
C -0.923 0.575 4.102
H 2.197 0.843 -5.198
C 0.741 0.598 2.383
H -2.036 -1.085 1.392

Rotational constants (GHz): 1.471, 0.173, 0.167

COC(=O)C(=O)CC(=O)c1ccc(F)cc1, C11H9FO4:

25
C11H9FO4
H -0.760 -1.460 -0.877
H 1.115 -2.477 0.110
C 1.513 -1.820 0.869
H -4.535 1.827 -1.824
H 1.616 1.447 1.741
F 3.489 -2.030 3.868
C 2.264 -2.365 1.903
C 2.767 -1.513 2.868
O -2.540 1.830 -2.401
O 0.321 1.378 -0.342
C -3.682 2.500 -1.849
H 2.459 -3.425 1.968
C 1.281 -0.446 0.810
O -0.646 0.215 -3.490
H 0.677 -1.240 -1.899
C 1.806 0.386 1.803
C -0.909 0.109 -2.321
O -2.667 0.343 -0.713
C -0.109 -0.723 -1.350
H 2.968 0.477 3.621
C 0.489 0.176 -0.282
H -3.870 3.339 -2.507
C 2.553 -0.143 2.841
H -3.460 2.838 -0.840
C -2.139 0.779 -1.707

Rotational constants (GHz): 1.518, 0.215, 0.204

COC(=O)C(=O)CC(=O)c1ccc(OC)cc1, C12H12O5:

29
C12H12O5
C -2.643 -0.454 -2.095
H -3.407 1.225 -0.974
H -5.293 0.204 -3.833
C -0.580 -0.491 -0.214
C -0.607 -1.427 -1.257
H -5.205 0.332 -2.064
C -4.644 0.427 -2.994
C -1.598 0.454 -0.131
C 3.106 0.523 1.993
C 5.382 0.109 1.878
H 6.112 -0.454 2.445
C 0.532 -0.545 0.760
C 0.557 0.467 1.894
C 1.793 0.256 2.731
H -0.319 0.350 2.531
O 4.129 -0.113 2.539
H 5.327 -0.247 0.853
H -1.601 1.186 0.664
O 1.774 -0.044 3.896
H -1.658 -2.123 -2.998
O 3.161 1.267 1.045
H 5.623 1.169 1.879
O 1.413 -1.381 0.683
H 0.566 1.475 1.479
C -2.631 0.481 -1.064
H 0.186 -2.158 -1.315
C -1.623 -1.411 -2.187
H -4.261 1.444 -3.089
O -3.593 -0.521 -3.054

Rotational constants (GHz): 1.430, 0.177, 0.171

COC(=O)C(=O)CC(=O)c1ccncc1, C10H9NO4:

24
C10H9NO4
H -0.721 1.551 4.591
C 0.004 -1.418 -1.818
H -1.046 0.399 -1.396
C -2.788 1.887 2.115
O 0.682 -1.052 0.735
H 3.490 -0.346 -3.555
C -0.471 0.589 2.688
H 0.449 0.085 2.942
O -0.295 -2.480 -2.296
H -1.887 -1.086 -0.903
N -2.267 2.049 3.332
C -0.918 -0.591 -0.955
H -3.711 2.415 1.917
O 2.275 -1.634 -2.472
C -1.023 0.428 1.420
C 1.361 -0.762 -2.088
C 3.563 -1.061 -2.741
H 4.197 -1.895 -3.013
O 1.520 0.429 -1.974
H 3.938 -0.560 -1.853
C -0.327 -0.451 0.433
C -2.210 1.093 1.129
H -2.689 1.007 0.164
C -1.126 1.405 3.599

Rotational constants (GHz): 1.556, 0.282, 0.265